Computed positions (Å), a relaxed molecule. Atoms in the order of the SMILES, hydrogens last

atom x y z
C1 -2.661 -1.067 1.291
C2 -2.702 0.062 1.994
C3 -1.626 1.107 2.004
N4 -0.525 0.767 1.127
C5 0.603 0.649 1.667
O6 1.730 0.320 0.996
C7 1.585 0.046 -0.363
C8 1.883 1.038 -1.281
C9 1.812 0.741 -2.638
C10 1.446 -0.531 -3.060
C11 1.149 -1.514 -2.121
C12 1.220 -1.229 -0.763
H13 -1.821 -1.293 0.651
H14 -3.477 -1.774 1.331
H15 -3.561 0.279 2.618
H16 -1.297 1.271 3.039
H17 -2.055 2.052 1.659
H18 0.829 0.793 2.723
H19 2.165 2.020 -0.931
H20 2.045 1.508 -3.365
H21 1.394 -0.759 -4.114
H22 0.865 -2.505 -2.445
H23 0.996 -1.979 -0.017

Bonds of each atom but hydrogen, with their lengths:
C1: C2 1.331, H13 1.080, H14 1.080
C2: C1 1.331, C3 1.500, H15 1.084
C3: C2 1.500, N4 1.448, H16 1.098, H17 1.094
N4: C3 1.448, C5 1.256
C5: N4 1.256, O6 1.352, H18 1.089
O6: C5 1.352, C7 1.394
C7: O6 1.394, C8 1.384, C12 1.385
C8: C7 1.384, C9 1.391, H19 1.080
C9: C8 1.391, C10 1.389, H20 1.082
C10: C9 1.389, C11 1.391, H21 1.080
C11: C10 1.391, C12 1.389, H22 1.081
C12: C7 1.385, C11 1.389, H23 1.081

Double bonds: C1=C2, N4=C5
Aromatic bonds: C7:C8, C7:C12, C8:C9, C9:C10, C10:C11, C11:C12

SMILES: C=CC/N=C/Oc1ccccc1